Conformers, computed (isolated molecules, atoms numbered as in the SMILES, hydrogens last, ±0.4 kJ/mol):

O=C(Nc1cccnc1)[C@]1(C(F)F)C[C@@H]2CCN[C@@H]2C1

conformer: shape, energy above the lowest (kJ/mol)
1: O1-C2-N3-C4 4°; C2-N3-C4-C5 165°; O1-C2-C10-C11 11°; C2-C10-C11-F12 72°; hydrogen bond N3-H···N18 1.96 Å, 0.00
2: O1-C2-N3-C4 -4°; C2-N3-C4-C5 10°; O1-C2-C10-C11 126°; C2-C10-C11-F12 -50°, 16.53
3: O1-C2-N3-C4 -1°; C2-N3-C4-C5 -2°; O1-C2-C10-C11 136°; C2-C10-C11-F12 68°, 23.15
4: O1-C2-N3-C4 3°; C2-N3-C4-C5 -14°; O1-C2-C10-C11 -109°; C2-C10-C11-F12 54°, 23.23
5: O1-C2-N3-C4 3°; C2-N3-C4-C5 171°; O1-C2-C10-C11 -112°; C2-C10-C11-F12 -69°, 24.58

O=C(Nc1cccnc1)[C@]12CCCCC[C@@H]1COCC2

1: O1-C2-N3-C4 3°; C2-N3-C4-C5 -18°; O1-C2-C10-C11 27°; hydrogen bond N3-H···O18 1.87 Å, 0.00
2: O1-C2-N3-C4 1°; C2-N3-C4-C5 0°; O1-C2-C10-C11 11°; hydrogen bond N3-H···O18 1.89 Å, 1.77
3: O1-C2-N3-C4 -2°; C2-N3-C4-C5 -174°; O1-C2-C10-C11 118°; C2 on C10 axial; C11 on C10 equatorial; C15 on C16 equatorial, 2.04
4: O1-C2-N3-C4 4°; C2-N3-C4-C5 160°; O1-C2-C10-C11 28°; hydrogen bond N3-H···O18 1.88 Å, 4.70

O=C(Nc1cccnc1)[C@H]1CC[C@H]2CCCC[C@H]2C1

1: O1-C2-N3-C4 5°; C2-N3-C4-C5 -5°; O1-C2-C10-C11 -88°, 0.00
2: O1-C2-N3-C4 -4°; C2-N3-C4-C5 3°; O1-C2-C10-C11 -16°, 1.28
3: O1-C2-N3-C4 2°; C2-N3-C4-C5 -6°; O1-C2-C10-C11 153°, 5.49
4: O1-C2-N3-C4 -1°; C2-N3-C4-C5 -169°; O1-C2-C10-C11 -80°, 5.97
5: O1-C2-N3-C4 3°; C2-N3-C4-C5 -7°; O1-C2-C10-C11 120°, 8.17

O=C(Nc1cccnc1)[C@H]1CC[C@@H]2CCCC[C@@H]2C1

1: O1-C2-N3-C4 -2°; C2-N3-C4-C5 0°; O1-C2-C10-C11 -49°; C2 on C10 equatorial; C14 on C13 equatorial; C17 on C18 axial; C12 on C13 axial; C19 on C18 equatorial, 0.00
2: O1-C2-N3-C4 1°; C2-N3-C4-C5 178°; O1-C2-C10-C11 115°; C2 on C10 equatorial; C14 on C13 equatorial; C17 on C18 axial; C12 on C13 axial; C19 on C18 equatorial, 11.25
3: O1-C2-N3-C4 -180°; C2-N3-C4-C5 -52°; O1-C2-C10-C11 -70°; C2 on C10 equatorial; C14 on C13 equatorial; C17 on C18 axial; C12 on C13 axial; C19 on C18 equatorial, 14.95
4: O1-C2-N3-C4 -176°; C2-N3-C4-C5 -22°; O1-C2-C10-C11 -15°; C2 on C10 equatorial; C14 on C13 equatorial; C17 on C18 axial; C12 on C13 axial; C19 on C18 equatorial, 20.37

O=C(Nc1cccnc1)[C@H]1CC[C@H]2CCCCCC[C@H]2C1

1: O1-C2-N3-C4 1°; C2-N3-C4-C5 0°; O1-C2-C10-C11 -65°; C2 on C10 equatorial; C14 on C13 axial; C19 on C20 equatorial, 0.00
2: O1-C2-N3-C4 -1°; C2-N3-C4-C5 2°; O1-C2-C10-C11 68°; C2 on C10 equatorial; C14 on C13 axial; C19 on C20 equatorial, 3.53
3: O1-C2-N3-C4 1°; C2-N3-C4-C5 1°; O1-C2-C10-C11 -68°; C2 on C10 equatorial; C14 on C13 axial; C19 on C20 equatorial, 12.56
4: O1-C2-N3-C4 1°; C2-N3-C4-C5 -179°; O1-C2-C10-C11 59°; C2 on C10 equatorial; C14 on C13 axial; C19 on C20 equatorial, 13.76
5: O1-C2-N3-C4 1°; C2-N3-C4-C5 -179°; O1-C2-C10-C11 -68°; C2 on C10 equatorial; C14 on C13 axial; C19 on C20 equatorial, 18.47

O=C(Nc1cccnc1)[C@H]1CC[C@H]2CCCCCC[C@@H]2C1

1: O1-C2-N3-C4 -3°; C2-N3-C4-C5 -177°; O1-C2-C10-C11 -36°, 0.00
2: O1-C2-N3-C4 -4°; C2-N3-C4-C5 4°; O1-C2-C10-C11 -32°, 1.43
3: O1-C2-N3-C4 3°; C2-N3-C4-C5 -5°; O1-C2-C10-C11 -83°, 2.60
4: O1-C2-N3-C4 4°; C2-N3-C4-C5 -12°; O1-C2-C10-C11 -81°, 3.08
5: O1-C2-N3-C4 -4°; C2-N3-C4-C5 3°; O1-C2-C10-C11 -33°, 3.68